# Conformers (computed, gas phase, atoms numbered as in the SMILES, hydrogens last, ±0.1 kcal/mol)

## C#Cc1cnc([C@H](O)[C@H]2CC[C@H](OC)C2)nc1N(C(C)=O)C(C)C

conformer	shape	energy above the lowest (kcal/mol)
1	N5-C6-C7-O8 -167°; C6-C7-O8-H28 -11°; C6-C7-C9-C10 65°; C11-C12-O13-C14 173°; N16-C17-N18-C19 -109°; hydrogen bond O8-H···N16 2.02 Å	0.00
2	N5-C6-C7-O8 -170°; C6-C7-O8-H28 -13°; C6-C7-C9-C10 59°; C11-C12-O13-C14 71°; N16-C17-N18-C19 110°; hydrogen bond O8-H···N16 2.01 Å	1.13
3	N5-C6-C7-O8 -174°; C6-C7-O8-H28 -3°; C6-C7-C9-C10 63°; C11-C12-O13-C14 78°; N16-C17-N18-C19 -126°; hydrogen bond O8-H···N16 1.99 Å	1.36
4	N5-C6-C7-O8 -144°; C6-C7-O8-H28 -38°; C6-C7-C9-C10 -177°; C11-C12-O13-C14 74°; N16-C17-N18-C19 -112°; hydrogen bond O8-H···N16 2.18 Å	1.49
5	N5-C6-C7-O8 -146°; C6-C7-O8-H28 -43°; C6-C7-C9-C10 -179°; C11-C12-O13-C14 166°; N16-C17-N18-C19 -43°; hydrogen bond O8-H···N16 2.20 Å	2.48

## C#Cc1cnc([C@H](O)[C@@H]2CC[C@H](OC)C2)nc1N(C(C)=O)C(C)C

conformer	shape	energy above the lowest (kcal/mol)
1	N5-C6-C7-O8 22°; C6-C7-O8-H28 -20°; C6-C7-C9-C10 56°; C11-C12-O13-C14 173°; N16-C17-N18-C19 -116°; hydrogen bond O8-H···N5 2.04 Å	0.00
2	N5-C6-C7-O8 -158°; C6-C7-O8-H28 -112°; C6-C7-C9-C10 -176°; C11-C12-O13-C14 165°; N16-C17-N18-C19 -114°; hydrogen bond O8-H···O13 1.87 Å	1.07
3	N5-C6-C7-O8 32°; C6-C7-O8-H28 -92°; C6-C7-C9-C10 -178°; C11-C12-O13-C14 70°; N16-C17-N18-C19 -113°; hydrogen bond O8-H···O13 1.92 Å	1.54
4	N5-C6-C7-O8 5°; C6-C7-O8-H28 -2°; C6-C7-C9-C10 177°; C11-C12-O13-C14 172°; N16-C17-N18-C19 -42°; hydrogen bond O8-H···N5 1.99 Å	1.69
5	N5-C6-C7-O8 8°; C6-C7-O8-H28 -7°; C6-C7-C9-C10 176°; C11-C12-O13-C14 175°; N16-C17-N18-C19 -125°; hydrogen bond O8-H···N5 2.00 Å	2.67

## C#Cc1cnc([C@H](O)[C@@H]2CC[C@@H](OC)C2)nc1N(C(C)=O)C(C)C

conformer	shape	energy above the lowest (kcal/mol)
1	N5-C6-C7-O8 11°; C6-C7-O8-H28 -10°; C6-C7-C9-C10 180°; C11-C12-O13-C14 -79°; N16-C17-N18-C19 -102°; hydrogen bond O8-H···N5 2.01 Å	0.00
2	N5-C6-C7-O8 -166°; C6-C7-O8-H28 -12°; C6-C7-C9-C10 -180°; C11-C12-O13-C14 -74°; N16-C17-N18-C19 -109°; hydrogen bond O8-H···N16 2.01 Å	0.10
3	N5-C6-C7-O8 -170°; C6-C7-O8-H28 -12°; C6-C7-C9-C10 178°; C11-C12-O13-C14 -77°; N16-C17-N18-C19 124°; hydrogen bond O8-H···N16 2.01 Å	0.77
4	N5-C6-C7-O8 -139°; C6-C7-O8-H28 -43°; C6-C7-C9-C10 -58°; C11-C12-O13-C14 -70°; N16-C17-N18-C19 -112°; hydrogen bond O8-H···N16 2.24 Å	1.85
5	N5-C6-C7-O8 -170°; C6-C7-O8-H28 -14°; C6-C7-C9-C10 -172°; C11-C12-O13-C14 -171°; N16-C17-N18-C19 -43°; hydrogen bond O8-H···N16 1.99 Å	2.13

## CN[C@H](NO)C(=O)NC(F)(F)n1ncnn1

conformer	shape	energy above the lowest (kcal/mol)
1	C1-N2-C3-N4 -70°; N2-C3-N4-O5 -64°; C3-N4-O5-H23 132°; N2-C3-C6-O7 165°; C3-C6-N8-C9 -167°	0.00
2	C1-N2-C3-N4 -53°; N2-C3-N4-O5 164°; C3-N4-O5-H23 -121°; N2-C3-C6-O7 14°; C3-C6-N8-C9 -159°; hydrogen bond N8-H···O5 1.99 Å	2.79
3	C1-N2-C3-N4 75°; N2-C3-N4-O5 57°; C3-N4-O5-H23 -40°; N2-C3-C6-O7 -31°; C3-C6-N8-C9 169°; hydrogen bond O5-H···N2 2.18 Å	3.02
4	C1-N2-C3-N4 -147°; N2-C3-N4-O5 78°; C3-N4-O5-H23 -136°; N2-C3-C6-O7 -175°; C3-C6-N8-C9 176°; hydrogen bond N8-H···N2 2.09 Å	3.33
5	C1-N2-C3-N4 -78°; N2-C3-N4-O5 -68°; C3-N4-O5-H23 68°; N2-C3-C6-O7 -65°; C3-C6-N8-C9 -175°; hydrogen bond N8-H···O5 1.90 Å	3.40

## Cc1ccc(-c2cc(O)no2)cc1

conformer	shape	energy above the lowest (kcal/mol)
1	C4-C5-C6-C7 0°; C7-C8-O9-H20 180°	0.00
2	C4-C5-C6-C7 0°; C7-C8-O9-H20 0°	3.77

## O=C(CCO)NO

conformer	shape	energy above the lowest (kcal/mol)
1	O1-C2-C3-C4 37°; C2-C3-C4-O5 -67°; C3-C4-O5-H12 55°; O1-C2-N6-O7 11°; C2-N6-O7-H14 -6°; hydrogen bond O5-H···O1 2.05 Å; hydrogen bond O7-H···O1 1.96 Å	0.00
2	O1-C2-C3-C4 108°; C2-C3-C4-O5 68°; C3-C4-O5-H12 -174°; O1-C2-N6-O7 -12°; C2-N6-O7-H14 6°; hydrogen bond N6-H···O5 2.16 Å; hydrogen bond O7-H···O1 1.95 Å	0.62
3	O1-C2-C3-C4 126°; C2-C3-C4-O5 65°; C3-C4-O5-H12 76°; O1-C2-N6-O7 -10°; C2-N6-O7-H14 5°; hydrogen bond N6-H···O5 2.07 Å; hydrogen bond O7-H···O1 1.95 Å	1.13
4	O1-C2-C3-C4 0°; C2-C3-C4-O5 -62°; C3-C4-O5-H12 67°; O1-C2-N6-O7 -158°; C2-N6-O7-H14 -118°; hydrogen bond O5-H···O1 2.16 Å	1.64
5	O1-C2-C3-C4 -101°; C2-C3-C4-O5 -72°; C3-C4-O5-H12 170°; O1-C2-N6-O7 -164°; C2-N6-O7-H14 -81°; hydrogen bond O7-H···O5 1.92 Å	2.38